A distorted molecule, computed positions (Å), displacements from the relaxed shape (Å), forces (eV/Å, ±0.009) and work on the way back, half of force times distance (eV). Atoms in the order of the SMILES, hydrogens last

CC(=O)c1ccc(CC#N)[nH]1

atom  x (Å)   y (Å)   z (Å)   dx (Å)  dy (Å)  dz (Å)  Fx (eV/Å)  Fy (eV/Å)  Fz (eV/Å)  work (eV)
C1    3.306   0.163   0.066   0.000   0.000   0.000   -0.191     -0.530     -0.760     0.000
C2    2.040   -0.374  -0.543  0.000   0.000   0.000   -0.607     -3.582     -5.035     0.000
O3    2.043   -1.283  -1.842  0.000   -0.209  -0.300  -0.162     4.951      7.072      1.578
C4    0.773   -0.014  0.090   0.000   0.000   0.000   1.028      -0.974     -1.503     0.000
C5    0.454   0.728   1.212   0.000   0.000   0.000   -0.140     0.239      0.334      0.000
C6    -0.955  0.751   1.313   0.000   0.000   0.000   0.262      0.072      0.112      0.000
C7    -1.451  0.018   0.252   0.000   0.000   0.000   0.096      -0.179     -0.215     0.000
C8    -2.868  -0.326  -0.085  0.000   0.000   0.000   -0.013     0.038      -0.010     0.000
C9    -3.076  -0.439  -1.530  0.000   0.000   0.000   0.004      -0.021     -0.060     0.000
N10   -3.196  -0.556  -2.674  0.000   0.000   0.000   -0.005     0.012      0.054      0.000
N11   -0.400  -0.440  -0.472  0.000   0.000   0.000   -0.358     0.063      0.091      0.000
H12   4.155   -0.356  -0.367  0.000   0.000   0.000   0.049      0.043      0.031      0.000
H13   3.385   1.228   -0.154  0.000   0.000   0.000   -0.015     0.019      -0.049     0.000
H14   3.305   0.045   1.147   0.000   0.000   0.000   -0.088     -0.078     0.013      0.000
H15   1.157   1.203   1.875   0.000   0.000   0.000   -0.012     -0.004     0.001      0.000
H16   -1.546  1.238   2.070   0.000   0.000   0.000   0.027      0.000      -0.007     0.000
H17   -3.158  -1.274  0.370   0.000   0.000   0.000   0.015      -0.005     0.013      0.000
H18   -3.534  0.440   0.309   0.000   0.000   0.000   0.011      0.000      0.002      0.000
H19   -0.431  -0.962  -1.334  0.000   0.000   0.000   0.100      -0.061     -0.083     0.000

Sum of the work: 1.578 eV. Energy above the relaxed shape: 2.372 eV